Enthalpies of isomers, computed (isolated molecules, 298.15 K):

**C12H15NS (±1 kJ/mol)**

isomer: ΔH relative to the lowest isomer listed (kJ/mol)
C=C[C@@H](N/C=C\c1cccs1)C(=C)C: 0
C=C[C@@H](N/C=C/c1cccs1)C(=C)C: 6

**C8H14N4OSi (±3 kJ/mol)**

CC(=O)/C(=C/[Si](C)(C)C)c1nnn[nH]1: 280
Cc1ncnc(C(=O)N[Si](C)(C)C)n1: 0
C#CC[C@@H](Oc1nn[nH]n1)[Si](C)(C)C: 473
C[Si](C)(C)Cc1nncc(C(N)=O)n1: 162

**C8H16O (±1.7 kJ/mol)**

CO/C(C)=C/C(C)(C)C: 51
CC(C)(C)C/C=C/CO: 25
COC/C(C)=C/C(C)C: 66
CC/C=C(\O)CC(C)C: 0
CCC/C(O)=C/C(C)C: 2
CO/C=C(\C)C(C)(C)C: 56

**C4H9ClSi (±0.7 kJ/mol)**

[SiH3][C@@H]1C[C@@H]1CCl: 3
[SiH3][C@@H]1C[C@H]1CCl: 0

**C9H9Br (±0.8 kJ/mol)**

C/C=C/c1cccc(Br)c1: 0
C/C=C\c1cccc(Br)c1: 8

**C11H16FN7O3 (±1.3 kJ/mol)**

CC[C@@H](C#N)O[C@@H]1CN[C@@H](N)C[C@]1(F)OC(=O)c1nn[nH]n1: 11
CC[C@@H](C#N)O[C@@H]1CN[C@@H](N)C[C@@]1(F)OC(=O)c1nn[nH]n1: 10
CC[C@@H](C#N)O[C@H]1CN[C@@H](N)C[C@@]1(F)OC(=O)c1nn[nH]n1: 0
CC[C@@H](C#N)O[C@@H]1CN[C@H](N)C[C@@]1(F)OC(=O)c1nn[nH]n1: 7

**C7H13NOS2 (±0.9 kJ/mol)**

C1C[C@@H]2SCNC[C@@H]2OCS1: 19
C1C[C@@H]2SCNC[C@H]2OCS1: 0

**C13H13ClO3 (±3 kJ/mol)**

CC(=O)CC(=O)CCC(=O)c1ccc(Cl)cc1: 12
COC(=O)[C@@H]1CC[C@H](c2ccc(Cl)cc2)C1=O: 0